Reaction enthalpies from bond strengths, calculated (isolated molecules, 298.15 K, bond dissociation enthalpies in kcal/mol, from a machine-learned potential, ±0.5 kcal/mol):

CN=C(COC)C(C)(C)C + C -> CN=C(C)COC + CC(C)C
Broken: C-C in CN=C(COC)C(C)(C)C 81.6, C-H in C 104.7
Formed: C-C in CN=C(C)COC 88.2, C-H in CC(C)C 96.8
ΔH = 186.3 - 185.0 = 1.3 kcal/mol